**Bond dissociation enthalpies, calculated (isolated molecules, 298.15 K, machine-learned potential, ±0.02 eV)**

**COc1cccnc1**

bond,radicals formed,bond dissociation enthalpy (eV)
C-O,[CH3] + [O]c1cccnc1,2.848
C-O,C[O] + [c]1cccnc1,4.397
C-H,[CH2]Oc1cccnc1 + [H],4.243
C-H,COc1[c]ccnc1 + [H],4.858
C-H,COc1c[c]cnc1 + [H],4.883
C-H,COc1cc[c]nc1 + [H],4.685
C-H,COc1[c]nccc1 + [H],4.572

**COc1cccnc1C(C)C**

bond,radicals formed,bond dissociation enthalpy (eV)
C-O,[CH3] + CC(C)c1ncccc1[O],2.763
C-O,C[O] + CC(C)c1[c]cccn1,4.364
C-C,COc1[c]nccc1 + C[CH]C,4.149
C-C,C[CH]c1ncccc1OC + [CH3],3.294
C-H,[CH2]Oc1cccnc1C(C)C + [H],4.243
C-H,COc1[c]ccnc1C(C)C + [H],4.842
C-H,COc1c[c]cnc1C(C)C + [H],4.892
C-H,COc1cc[c]nc1C(C)C + [H],4.689
C-H,COc1cccnc1[C](C)C + [H],3.849
C-H,[CH2]C(C)c1ncccc1OC + [H],4.423